**Computed effects of one substituent (isolated molecules, 298.15 K, from a machine-learned potential, ±0.5 kcal/mol)**

**Bond dissociation enthalpy**

substituent      molecule                product                          bond dissociation enthalpy (kcal/mol)
tert-butyl       C=CC(N)C(=O)OCC(C)(C)C  C=CC([NH])C(=O)OCC(C)(C)C + [H]  101.7
methylthio       C=CC(N)C(=O)OCSC        C=CC([NH])C(=O)OCSC + [H]        101.7
hydroxy          C=CC(N)C(=O)OCO         C=CC([NH])C(=O)OCO + [H]         102.0
methyl           C=CC(N)C(=O)OCC         C=CC([NH])C(=O)OCC + [H]         102.0
ethyl            C=CC(N)C(=O)OCCC        C=CC([NH])C(=O)OCCC + [H]        102.1
chloro           C=CC(N)C(=O)OCCl        C=CC([NH])C(=O)OCCl + [H]        102.2
methoxycarbonyl  C=CC(N)C(=O)OCC(=O)OC   C=CC([NH])C(=O)OCC(=O)OC + [H]   102.3
aminomethyl      C=CC(N)C(=O)OCCN        C=CC([NH])C(=O)OCCN + [H]        102.6

substituent     molecule                      product                                bond dissociation enthalpy (kcal/mol)
aminomethyl     CS(=O)(=O)C(N)(O)CCN          CS(=O)(=O)C([NH])(O)CCN + [H]          102.1
H               CC(N)(O)S(C)(=O)=O            CC([NH])(O)S(C)(=O)=O + [H]            102.8
cyclobutyl      CS(=O)(=O)C(N)(O)CC1CCC1      CS(=O)(=O)C([NH])(O)CC1CCC1 + [H]      102.9
chloro          CS(=O)(=O)C(N)(O)CCl          CS(=O)(=O)C([NH])(O)CCl + [H]          104.0
fluoro          CS(=O)(=O)C(N)(O)CF           CS(=O)(=O)C([NH])(O)CF + [H]           104.3
methylsulfonyl  CS(=O)(=O)CC(N)(O)S(C)(=O)=O  CS(=O)(=O)CC([NH])(O)S(C)(=O)=O + [H]  105.1

**Deprotonation enthalpy**

substituent    molecule                       product                            deprotonation enthalpy (kcal/mol)
hydroxymethyl  CS(=O)(=O)CNC(=O)C(N)CO        CS(=O)(=O)CNC(=O)C([NH-])CO        359.4
carbamoyl      CS(=O)(=O)CNC(=O)C(N)C(N)=O    CS(=O)(=O)CNC(=O)C([NH-])C(N)=O    360.2
acetamido      CC(=O)NC(N)C(=O)NCS(C)(=O)=O   CC(=O)NC([NH-])C(=O)NCS(C)(=O)=O   360.4
hydroxy        CS(=O)(=O)CNC(=O)C(N)O         CS(=O)(=O)CNC(=O)C([NH-])O         363.2
tert-butyl     CC(C)(C)C(N)C(=O)NCS(C)(=O)=O  CC(C)(C)C([NH-])C(=O)NCS(C)(=O)=O  365.4
dimethylamino  CN(C)C(N)C(=O)NCS(C)(=O)=O     CN(C)C([NH-])C(=O)NCS(C)(=O)=O     365.8
amino          CS(=O)(=O)CNC(=O)C(N)N         CS(=O)(=O)CNC(=O)C([NH-])N         369.1